Bond lengths and angles (computed, gas phase, atoms numbered as in the SMILES, hydrogens last):

Cc1c(Cl)c([P@](C)CC(=O)O)c(F)c2c(NN)[nH]nc12

bond	length (Å)
C1-C2	1.497
C2:C3	1.369
C3-Cl4	1.741
C3:C5	1.448
C5-P6	1.831
P6-C7	1.835
P6-C8	1.867
C8-C9	1.492
C9=O10	1.204
C9-O11	1.355
C5:C12	1.367
C12-F13	1.352
C12:C14	1.402
C14:C15	1.394
C15-N16	1.384
N16-N17	1.416
C15:N18	1.339
N18:N19	1.360
N19:C20	1.337
C20:C2	1.423
C20:C14	1.421

angle	value (degrees)
C1-C2-C3	124.1
C1-C2-C20	120.4
C3-C2-C20	115.5
C2-C3-Cl4	116.8
C2-C3-C5	126.2
Cl4-C3-C5	117.0
C3-C5-P6	117.5
C3-C5-C12	115.5
P6-C5-C12	126.9
C5-P6-C7	105.8
C5-P6-C8	99.9
C7-P6-C8	100.9
P6-C8-C9	113.8
C8-C9-O10	125.7

NCCOCS

bond	length (Å)
N1-C2	1.459
C2-C3	1.506
C3-O4	1.422
O4-C5	1.394
C5-S6	1.821

angle	value (degrees)
N1-C2-C3	109.7
C2-C3-O4	107.4
C3-O4-C5	113.5
O4-C5-S6	115.2

CO[C@H]1CC[C@@H](S(C)(=O)=O)[C@@H](SC)C1

bond	length (Å)
C1-O2	1.410
O2-C3	1.417
C3-C4	1.526
C4-C5	1.525
C5-C6	1.524
C6-S7	1.790
S7-C8	1.765
S7=O9	1.436
S7=O10	1.438
C6-C11	1.534
C11-S12	1.828
S12-C13	1.808
C11-C14	1.536
C14-C3	1.522

angle	value (degrees)
C1-O2-C3	114.0
O2-C3-C4	111.9
O2-C3-C14	106.8
C4-C3-C14	111.1
C3-C4-C5	110.8
C4-C5-C6	108.8
C5-C6-S7	112.6
C5-C6-C11	112.9
S7-C6-C11	116.3
C6-S7-C8	107.6
C6-S7-O9	106.1
C6-S7-O10	107.8
C8-S7-O9	107.0
C8-S7-O10	108.3

C=C/C=C/COCC=C

bond	length (Å)
C1=C2	1.338
C2-C3	1.453
C3=C4	1.339
C4-C5	1.495
C5-O6	1.421
O6-C7	1.420
C7-C8	1.497
C8=C9	1.332

angle	value (degrees)
C1-C2-C3	123.6
C2-C3-C4	123.8
C3-C4-C5	123.6
C4-C5-O6	112.4
C5-O6-C7	113.2
O6-C7-C8	112.4
C7-C8-C9	123.5

C=C/C=C\COCC=C

bond	length (Å)
C1=C2	1.339
C2-C3	1.455
C3=C4	1.343
C4-C5	1.497
C5-O6	1.423
O6-C7	1.420
C7-C8	1.497
C8=C9	1.332

angle	value (degrees)
C1-C2-C3	122.6
C2-C3-C4	126.4
C3-C4-C5	126.7
C4-C5-O6	111.3
C5-O6-C7	112.9
O6-C7-C8	112.2
C7-C8-C9	123.6

CN(C)/C=C\[C@H](O)CCO

bond	length (Å)
C1-N2	1.458
N2-C3	1.466
N2-C4	1.433
C4=C5	1.332
C5-C6	1.502
C6-O7	1.421
C6-C8	1.530
C8-C9	1.519
C9-O10	1.417

angle	value (degrees)
C1-N2-C3	110.6
C1-N2-C4	110.1
C3-N2-C4	110.3
N2-C4-C5	123.9
C4-C5-C6	128.2
C5-C6-O7	113.6
C5-C6-C8	111.2
O7-C6-C8	109.2
C6-C8-C9	113.4
C8-C9-O10	112.5